Enthalpies of homolysis (computed, isolated molecules, 298.15 K, machine-learned potential, ±3 kJ/mol)

CC(=O)Oc1nc2ccc(CO)cc2[nH]1

| bond | radicals formed | enthalpy of homolysis (kJ/mol) |
| --- | --- | --- |
| C-C | methyl radical ([CH3]) + O=[C]Oc1nc2ccc(CO)cc2[nH]1 | 402 |
| C-O | acetyl radical (C[C]=O) + [O]c1nc2ccc(CO)cc2[nH]1 | 277 |
| C-O | CC([O])=O + OCc1ccc2n[c][nH]c2c1 | 444 |
| C-C | CC(=O)Oc1nc2cc[c]cc2[nH]1 + [CH2]O | 417 |
| C-O | [CH2]c1ccc2nc(OC(C)=O)[nH]c2c1 + hydroxyl radical ([OH]) | 340 |
| C-H | [CH2]C(=O)Oc1nc2ccc(CO)cc2[nH]1 + hydrogen atom ([H]) | 411 |
| C-H | CC(=O)Oc1nc2[c]cc(CO)cc2[nH]1 + hydrogen atom ([H]) | 479 |
| C-H | CC(=O)Oc1nc2c[c]c(CO)cc2[nH]1 + hydrogen atom ([H]) | 473 |
| C-H | CC(=O)Oc1nc2ccc([CH]O)cc2[nH]1 + hydrogen atom ([H]) | 348 |
| O-H | CC(=O)Oc1nc2ccc(C[O])cc2[nH]1 + hydrogen atom ([H]) | 438 |
| C-H | CC(=O)Oc1nc2ccc(CO)[c]c2[nH]1 + hydrogen atom ([H]) | 479 |
| N-H | CC(=O)OC1=Nc2ccc(CO)cc2[N]1 + hydrogen atom ([H]) | 414 |

CC(=O)Oc1nc2ccc(Cl)cc2[nH]1

| bond | radicals formed | enthalpy of homolysis (kJ/mol) |
| --- | --- | --- |
| C-C | methyl radical ([CH3]) + O=[C]Oc1nc2ccc(Cl)cc2[nH]1 | 403 |
| C-O | acetyl radical (C[C]=O) + [O]c1nc2ccc(Cl)cc2[nH]1 | 279 |
| C-O | CC([O])=O + Clc1ccc2n[c][nH]c2c1 | 445 |
| C-Cl | CC(=O)Oc1nc2cc[c]cc2[nH]1 + chlorine atom ([Cl]) | 406 |
| C-H | [CH2]C(=O)Oc1nc2ccc(Cl)cc2[nH]1 + hydrogen atom ([H]) | 411 |
| C-H | CC(=O)Oc1nc2[c]cc(Cl)cc2[nH]1 + hydrogen atom ([H]) | 481 |
| C-H | CC(=O)Oc1nc2c[c]c(Cl)cc2[nH]1 + hydrogen atom ([H]) | 480 |
| C-H | CC(=O)Oc1nc2ccc(Cl)[c]c2[nH]1 + hydrogen atom ([H]) | 483 |
| N-H | CC(=O)OC1=Nc2ccc(Cl)cc2[N]1 + hydrogen atom ([H]) | 412 |

CC(=O)Oc1nc2ccc(F)cc2[nH]1

| bond | radicals formed | enthalpy of homolysis (kJ/mol) |
| --- | --- | --- |
| C-C | methyl radical ([CH3]) + O=[C]Oc1nc2ccc(F)cc2[nH]1 | 403 |
| C-O | acetyl radical (C[C]=O) + [O]c1nc2ccc(F)cc2[nH]1 | 277 |
| C-O | CC([O])=O + Fc1ccc2n[c][nH]c2c1 | 445 |
| C-F | CC(=O)Oc1nc2cc[c]cc2[nH]1 + fluorine atom ([F]) | 528 |
| C-H | [CH2]C(=O)Oc1nc2ccc(F)cc2[nH]1 + hydrogen atom ([H]) | 411 |
| C-H | CC(=O)Oc1nc2[c]cc(F)cc2[nH]1 + hydrogen atom ([H]) | 481 |
| C-H | CC(=O)Oc1nc2c[c]c(F)cc2[nH]1 + hydrogen atom ([H]) | 483 |
| C-H | CC(=O)Oc1nc2ccc(F)[c]c2[nH]1 + hydrogen atom ([H]) | 487 |
| N-H | CC(=O)OC1=Nc2ccc(F)cc2[N]1 + hydrogen atom ([H]) | 409 |

CC(=O)Oc1nc2ccc(N)cc2[nH]1

| bond | radicals formed | enthalpy of homolysis (kJ/mol) |
| --- | --- | --- |
| C-C | methyl radical ([CH3]) + Nc1ccc2nc(O[C]=O)[nH]c2c1 | 401 |
| C-O | acetyl radical (C[C]=O) + Nc1ccc2nc([O])[nH]c2c1 | 256 |
| C-O | CC([O])=O + Nc1ccc2n[c][nH]c2c1 | 443 |
| C-N | CC(=O)Oc1nc2cc[c]cc2[nH]1 + amino radical ([NH2]) | 432 |
| C-H | [CH2]C(=O)Oc1nc2ccc(N)cc2[nH]1 + hydrogen atom ([H]) | 410 |
| C-H | CC(=O)Oc1nc2[c]cc(N)cc2[nH]1 + hydrogen atom ([H]) | 479 |
| C-H | CC(=O)Oc1nc2c[c]c(N)cc2[nH]1 + hydrogen atom ([H]) | 475 |
| N-H | CC(=O)Oc1nc2ccc([NH])cc2[nH]1 + hydrogen atom ([H]) | 369 |
| C-H | CC(=O)Oc1nc2ccc(N)[c]c2[nH]1 + hydrogen atom ([H]) | 479 |
| N-H | CC(=O)OC1=Nc2ccc(N)cc2[N]1 + hydrogen atom ([H]) | 377 |

CC(=O)Oc1nc2ccc(S(C)(=O)=O)cc2[nH]1

| bond | radicals formed | enthalpy of homolysis (kJ/mol) |
| --- | --- | --- |
| C-C | methyl radical ([CH3]) + CS(=O)(=O)c1ccc2nc(O[C]=O)[nH]c2c1 | 405 |
| C-O | acetyl radical (C[C]=O) + CS(=O)(=O)c1ccc2nc([O])[nH]c2c1 | 293 |
| C-O | CC([O])=O + CS(=O)(=O)c1ccc2n[c][nH]c2c1 | 447 |
| C-S | CC(=O)Oc1nc2cc[c]cc2[nH]1 + C[S](=O)=O | 354 |
| C-S | CC(=O)Oc1nc2ccc([S](=O)=O)cc2[nH]1 + methyl radical ([CH3]) | 300 |
| C-H | [CH2]C(=O)Oc1nc2ccc(S(C)(=O)=O)cc2[nH]1 + hydrogen atom ([H]) | 411 |
| C-H | CC(=O)Oc1nc2[c]cc(S(C)(=O)=O)cc2[nH]1 + hydrogen atom ([H]) | 482 |
| C-H | CC(=O)Oc1nc2c[c]c(S(C)(=O)=O)cc2[nH]1 + hydrogen atom ([H]) | 480 |
| C-H | [CH2]S(=O)(=O)c1ccc2nc(OC(C)=O)[nH]c2c1 + hydrogen atom ([H]) | 436 |
| C-H | CC(=O)Oc1nc2ccc(S(C)(=O)=O)[c]c2[nH]1 + hydrogen atom ([H]) | 484 |
| N-H | CC(=O)OC1=Nc2ccc(S(C)(=O)=O)cc2[N]1 + hydrogen atom ([H]) | 428 |

CC(=O)c1ccc2nc(C(=O)O)[nH]c2c1

| bond | radicals formed | enthalpy of homolysis (kJ/mol) |
| --- | --- | --- |
| C-C | methyl radical ([CH3]) + O=[C]c1ccc2nc(C(=O)O)[nH]c2c1 | 357 |
| C-C | acetyl radical (C[C]=O) + O=C(O)c1nc2cc[c]cc2[nH]1 | 412 |
| C-C | CC(=O)c1ccc2n[c][nH]c2c1 + O=[C]O | 463 |
| C-O | CC(=O)c1ccc2nc([C]=O)[nH]c2c1 + hydroxyl radical ([OH]) | 473 |
| C-H | [CH2]C(=O)c1ccc2nc(C(=O)O)[nH]c2c1 + hydrogen atom ([H]) | 405 |
| C-H | CC(=O)c1[c]cc2nc(C(=O)O)[nH]c2c1 + hydrogen atom ([H]) | 470 |
| C-H | CC(=O)c1c[c]c2nc(C(=O)O)[nH]c2c1 + hydrogen atom ([H]) | 481 |
| O-H | CC(=O)c1ccc2nc(C([O])=O)[nH]c2c1 + hydrogen atom ([H]) | 478 |
| N-H | CC(=O)c1ccc2c(c1)[N]C(C(=O)O)=N2 + hydrogen atom ([H]) | 445 |
| C-H | CC(=O)c1[c]c2[nH]c(C(=O)O)nc2cc1 + hydrogen atom ([H]) | 475 |

CC(=O)c1ccc2nc(C(C)=O)[nH]c2c1

| bond | radicals formed | enthalpy of homolysis (kJ/mol) |
| --- | --- | --- |
| C-C | methyl radical ([CH3]) + CC(=O)c1nc2ccc([C]=O)cc2[nH]1 | 356 |
| C-C | acetyl radical (C[C]=O) + CC(=O)c1nc2cc[c]cc2[nH]1 | 413 |
| C-C | CC(=O)c1ccc2n[c][nH]c2c1 + acetyl radical (C[C]=O) | 438 |
| C-C | CC(=O)c1ccc2nc([C]=O)[nH]c2c1 + methyl radical ([CH3]) | 382 |
| C-H | [CH2]C(=O)c1ccc2nc(C(C)=O)[nH]c2c1 + hydrogen atom ([H]) | 405 |
| C-H | CC(=O)c1[c]cc2nc(C(C)=O)[nH]c2c1 + hydrogen atom ([H]) | 470 |
| C-H | CC(=O)c1c[c]c2nc(C(C)=O)[nH]c2c1 + hydrogen atom ([H]) | 481 |
| C-H | [CH2]C(=O)c1nc2ccc(C(C)=O)cc2[nH]1 + hydrogen atom ([H]) | 399 |
| N-H | CC(=O)C1=Nc2ccc(C(C)=O)cc2[N]1 + hydrogen atom ([H]) | 445 |
| C-H | CC(=O)c1[c]c2[nH]c(C(C)=O)nc2cc1 + hydrogen atom ([H]) | 474 |

CC(=O)c1ccc2nc(C(C)C)[nH]c2c1

| bond | radicals formed | enthalpy of homolysis (kJ/mol) |
| --- | --- | --- |
| C-C | methyl radical ([CH3]) + CC(C)c1nc2ccc([C]=O)cc2[nH]1 | 355 |
| C-C | acetyl radical (C[C]=O) + CC(C)c1nc2cc[c]cc2[nH]1 | 417 |
| C-C | CC(=O)c1ccc2n[c][nH]c2c1 + isopropyl radical (C[CH]C) | 452 |
| C-C | C[CH]c1nc2ccc(C(C)=O)cc2[nH]1 + methyl radical ([CH3]) | 320 |
| C-H | [CH2]C(=O)c1ccc2nc(C(C)C)[nH]c2c1 + hydrogen atom ([H]) | 405 |
| C-H | CC(=O)c1[c]cc2nc(C(C)C)[nH]c2c1 + hydrogen atom ([H]) | 469 |
| C-H | CC(=O)c1c[c]c2nc(C(C)C)[nH]c2c1 + hydrogen atom ([H]) | 480 |
| C-H | C[C](C)c1nc2ccc(C(C)=O)cc2[nH]1 + hydrogen atom ([H]) | 356 |
| C-H | [CH2]C(C)c1nc2ccc(C(C)=O)cc2[nH]1 + hydrogen atom ([H]) | 425 |
| N-H | CC(=O)c1ccc2c(c1)[N]C(C(C)C)=N2 + hydrogen atom ([H]) | 415 |
| C-H | CC(=O)c1[c]c2[nH]c(C(C)C)nc2cc1 + hydrogen atom ([H]) | 473 |